## Computed reaction enthalpies from bond strengths (gas phase, 298.15 K, bond dissociation enthalpies in kcal/mol, from a machine-learned potential, ±0.5 kcal/mol)

C=CCCOP(=O)(O)O + C -> C=CCC + COP(=O)(O)O; broken C-C in C=CCCOP(=O)(O)O 76.1, C-H in C 104.7; formed C-C in C=CCC 75.0, C-H in COP(=O)(O)O 100.1; ΔH 180.8 - 175.1 = 5.7 kcal/mol

CC(=O)CCOP(=O)(O)O + Br -> CC(=O)CBr + COP(=O)(O)O; broken C-C in CC(=O)CCOP(=O)(O)O 89.5, Br-H in Br 87.2; formed C-Br in CC(=O)CBr 62.5, C-H in COP(=O)(O)O 100.1; ΔH 176.7 - 162.6 = 14.1 kcal/mol

CC(=O)COP(=O)(O)O + C -> CCC(C)=O + O=P(O)(O)O; broken C-O in CC(=O)COP(=O)(O)O 89.5, C-H in C 104.7; formed C-C in CCC(C)=O 84.6, O-H in O=P(O)(O)O 114.7; ΔH 194.2 - 199.3 = -5.1 kcal/mol

CC(C)COP(=O)(O)O + C -> CC(C)(C)COP(=O)(O)O + [H][H]; broken C-H in CC(C)COP(=O)(O)O 97.6, C-H in C 104.7; formed C-C in CC(C)(C)COP(=O)(O)O 88.4, H-H in [H][H] 104.1; ΔH 202.3 - 192.5 = 9.8 kcal/mol

CN(C)COP(=O)(O)O + O -> O=P(O)(O)O + CN(C)CO; broken P-O in CN(C)COP(=O)(O)O 114.8, O-H in O 118.6; formed P-O in O=P(O)(O)O 123.3, O-H in CN(C)CO 104.8; ΔH 233.4 - 228.1 = 5.3 kcal/mol